## Geometry (calculated, isolated molecules, Å, at the energy minimum)

### CCNc1nc(N)[nH]c1NO, C5H11N5O

Rotational constants (GHz): 1.441, 0.895, 0.644

22
CCNc1nc(N)[nH]c1NO
H -0.870 -2.265 -0.146
H 3.698 0.618 -1.577
C -2.135 -0.667 0.116
N 0.198 1.052 2.070
N -0.916 -1.427 0.419
H 2.614 1.316 0.847
H -0.412 2.865 2.045
H -1.402 0.385 -1.620
N 1.225 -1.093 -0.677
H -2.153 0.210 0.761
H 3.364 -0.960 -1.952
H -2.983 -1.292 0.397
N 3.414 -0.278 -1.211
O -0.740 2.078 1.602
N 1.961 0.672 0.441
H -2.265 -1.107 -1.999
C 0.716 0.348 0.986
C -2.249 -0.239 -1.339
C 2.210 -0.238 -0.522
H -3.163 0.331 -1.502
C 0.283 -0.731 0.265
H -0.396 0.422 2.597

### CCNc1nnc(CCN)c(OC(C)(C)/N=N/c2nnon2)n1, C11H18N10O2

Rotational constants (GHz): 0.340, 0.185, 0.153

41
CCNc1nnc(CCN)c(OC(C)(C)/N=N/c2nnon2)n1
H -0.155 -3.124 1.856
H 0.049 3.458 -1.721
C -0.250 -2.101 -0.032
H 4.105 -1.213 2.826
C 1.276 -0.256 -0.146
N -2.364 -1.293 0.009
N 0.354 0.451 -0.743
C 3.370 -0.552 2.366
H 0.536 -4.018 0.489
H 3.618 -1.558 0.473
H -1.226 -3.878 0.655
C 0.719 1.711 -1.052
H 4.575 -0.078 0.637
H 2.388 -0.981 2.570
C 3.607 -0.533 0.848
O -5.173 0.456 0.943
H -0.482 -1.458 -2.077
C 2.564 0.257 0.128
H -3.460 2.960 -2.411
H 2.767 1.379 2.631
N -0.202 2.484 -1.682
N 2.832 1.506 -0.218
C -2.400 3.206 -2.415
O 1.030 -1.516 0.245
N 3.447 0.742 3.027
C -1.615 2.150 -1.664
H -1.976 2.067 -0.634
N -4.556 -0.462 0.183
H -1.337 -2.952 -1.672
N -3.128 0.456 1.621
H -2.066 3.273 -3.449
H 4.351 1.163 2.858
H -1.746 1.174 -2.129
H -2.281 4.184 -1.950
C -0.426 -2.382 -1.510
N 1.909 2.264 -0.809
N -1.254 -1.199 0.562
N -4.225 1.010 1.836
H 0.426 -2.969 -1.850
C -3.324 -0.458 0.601
C -0.277 -3.368 0.803

### CCOB(O)[C@@]1(C(=O)O)CC[C@@H](/N=C/c2cc[nH]n2)[C@H]1C(F)(F)Br, C13H17BBrF2N3O4

Rotational constants (GHz): 0.279, 0.138, 0.125

41
CCOB(O)[C@@]1(C(=O)O)CC[C@@H](/N=C/c2cc[nH]n2)[C@H]1C(F)(F)Br
C -1.883 2.794 1.606
H 1.841 -1.197 2.934
H 1.562 -4.245 2.832
H 3.087 -3.358 2.720
F 2.174 1.835 -2.223
H -1.343 3.095 -1.848
H 0.320 -2.083 3.028
H 1.652 -3.234 -0.062
N -2.635 4.831 1.355
H -3.018 5.746 1.503
C -1.392 -0.477 -2.454
H -0.516 0.363 0.575
O 1.331 -2.581 -2.966
H -1.201 -2.561 -1.834
C 2.080 -3.335 3.130
O 1.285 -2.166 1.208
C 1.982 0.805 -1.376
F 1.768 1.344 -0.166
C -0.481 0.695 -2.095
H 2.149 -3.317 4.216
C -2.414 3.865 2.280
H 1.162 -0.384 -2.870
N -2.284 4.469 0.119
H -1.638 -1.453 -0.541
H -2.644 4.016 3.319
H -0.399 1.429 -2.902
H -1.145 -0.808 -3.463
C 1.337 -2.117 2.641
C 1.243 -2.514 -1.766
C -1.029 -1.563 -1.437
C 0.501 -1.348 -1.087
O -0.100 -0.280 1.194
Br 3.641 -0.205 -1.272
O 1.712 -3.497 -0.999
N -0.945 1.315 -0.865
H -2.445 -0.203 -2.422
C 0.844 -0.053 -1.879
C -1.824 3.223 0.261
H -1.572 1.850 2.016
B 0.582 -1.221 0.512
C -1.344 2.523 -0.918